Computed conformers (gas phase, atoms numbered as in the SMILES, hydrogens last, ±0.4 kJ/mol):

CC(=O)N1CCS[C@@H]1OC(F)(F)F:

{"conformer": "1", "shape": "C1-C2-N4-C5 -177°; S7-C8-O9-C10 90°; C8-O9-C10-F11 -178°", "energy_above_the_lowest_kj_per_mol": 0.00}
{"conformer": "2", "shape": "C1-C2-N4-C5 9°; S7-C8-O9-C10 94°; C8-O9-C10-F11 -177°", "energy_above_the_lowest_kj_per_mol": 4.56}
{"conformer": "3", "shape": "C1-C2-N4-C5 -172°; S7-C8-O9-C10 -88°; C8-O9-C10-F11 -76°", "energy_above_the_lowest_kj_per_mol": 9.22}
{"conformer": "4", "shape": "C1-C2-N4-C5 16°; S7-C8-O9-C10 -90°; C8-O9-C10-F11 167°", "energy_above_the_lowest_kj_per_mol": 13.64}

COC(=O)c1nc(CO)c[nH]1:

{"conformer": "1", "shape": "C1-O2-C3-O4 0°; O2-C3-C5-N6 0°; N6-C7-C8-O9 49°; C7-C8-O9-H17 -44°", "energy_above_the_lowest_kj_per_mol": 0.00}
{"conformer": "2", "shape": "C1-O2-C3-O4 0°; O2-C3-C5-N6 0°; N6-C7-C8-O9 180°; C7-C8-O9-H17 180°", "energy_above_the_lowest_kj_per_mol": 4.54}
{"conformer": "3", "shape": "C1-O2-C3-O4 -1°; O2-C3-C5-N6 179°; N6-C7-C8-O9 46°; C7-C8-O9-H17 -42°", "energy_above_the_lowest_kj_per_mol": 7.83}
{"conformer": "4", "shape": "C1-O2-C3-O4 0°; O2-C3-C5-N6 -180°; N6-C7-C8-O9 160°; C7-C8-O9-H17 -66°", "energy_above_the_lowest_kj_per_mol": 12.01}

N#C[C@@](N)(F)CB(O)O:

{"conformer": "1", "shape": "C2-C3-N4-H10 177°; C2-C3-C6-B7 65°; C3-C6-B7-O8 -156°; C6-B7-O8-H14 -178°; C6-B7-O9-H15 -1°; hydrogen bond O9-H···N4 2.05 Å", "energy_above_the_lowest_kj_per_mol": 0.00}
{"conformer": "2", "shape": "C2-C3-N4-H10 180°; C2-C3-C6-B7 -176°; C3-C6-B7-O8 32°; C6-B7-O8-H14 6°; C6-B7-O9-H15 3°", "energy_above_the_lowest_kj_per_mol": 17.59}
{"conformer": "3", "shape": "C2-C3-N4-H10 -180°; C2-C3-C6-B7 -65°; C3-C6-B7-O8 -152°; C6-B7-O8-H14 -177°; C6-B7-O9-H15 179°", "energy_above_the_lowest_kj_per_mol": 27.30}

C1N[C@@H]2NCOC[C@H]2N1:

{"conformer": "1", "shape": "N2 on C3 equatorial; N9 on C8 equatorial", "energy_above_the_lowest_kj_per_mol": 0.00}
{"conformer": "2", "shape": "N2 on C3 equatorial; N9 on C8 equatorial", "energy_above_the_lowest_kj_per_mol": 7.13}
{"conformer": "3", "shape": "differs in other angles", "energy_above_the_lowest_kj_per_mol": 15.95}
{"conformer": "4", "shape": "differs in other angles", "energy_above_the_lowest_kj_per_mol": 28.57}

CO[C@@H](c1cc(N)ccn1)c1cccnn1:

{"conformer": "1", "shape": "C1-O2-C3-C4 62°; O2-C3-C4-C5 -138°; C5-C6-N7-H22 -160°; O2-C3-C11-C12 -36°", "energy_above_the_lowest_kj_per_mol": 0.00}
{"conformer": "2", "shape": "C1-O2-C3-C4 168°; O2-C3-C4-C5 -115°; C5-C6-N7-H22 -23°; O2-C3-C11-C12 -43°", "energy_above_the_lowest_kj_per_mol": 3.38}
{"conformer": "3", "shape": "C1-O2-C3-C4 65°; O2-C3-C4-C5 70°; C5-C6-N7-H22 24°; O2-C3-C11-C12 1°", "energy_above_the_lowest_kj_per_mol": 3.95}
{"conformer": "4", "shape": "C1-O2-C3-C4 66°; O2-C3-C4-C5 63°; C5-C6-N7-H22 -160°; O2-C3-C11-C12 -4°", "energy_above_the_lowest_kj_per_mol": 4.87}

F[C@@H]1CSCS1:

{"conformer": "1", "shape": "differs in other angles", "energy_above_the_lowest_kj_per_mol": 0.00}
{"conformer": "2", "shape": "differs in other angles", "energy_above_the_lowest_kj_per_mol": 5.95}